Heats of reaction, computed (isolated molecules, 298.15 K, ±0.03 eV):

reaction: type | reaction enthalpy (eV) | ΔG (eV) | log10 K
- O=C(O)c1cc(S)ccn1 + chlorine, ClCl -> O=C(O)c1nccc(S)c1Cl + hydrogen chloride, Cl: chlorination of the aromatic ring | -1.002 | -0.973 | 16.4
- O=C(O)c1cc(S)ccn1 + nitric acid, O[N+](=O)[O-] -> O=C(O)c1nccc(S)c1[N+](=O)[O-] + water, O: nitration of the aromatic ring with nitric acid | -0.802 | -0.735 | 12.4
- O=C(O)c1cc(S)ccn1 + nitric acid, O[N+](=O)[O-] -> O=C(O)c1cc(S)c([N+](=O)[O-])cn1 + water, O: nitration of the aromatic ring with nitric acid | -1.016 | -0.945 | 16.0
- O=C(O)c1cc(S)ccn1 + chlorine, ClCl -> O=C(O)c1cc(S)cc(Cl)n1 + hydrogen chloride, Cl: chlorination of the aromatic ring | -1.273 | -1.253 | 21.2
- CNc1ncccc1Cl + chlorine, ClCl -> ClCNc1ncccc1Cl + hydrogen chloride, Cl: chlorination of a saturated carbon | -1.349 | -1.311 | 22.2
- CNc1ncccc1Cl + chlorine, ClCl -> CNc1nc(Cl)ccc1Cl + hydrogen chloride, Cl: chlorination of the aromatic ring | -1.337 | -1.320 | 22.3
- CNc1ncccc1Cl + nitric acid, O[N+](=O)[O-] -> CNc1nc([N+](=O)[O-])ccc1Cl + water, O: nitration of the aromatic ring with nitric acid | -1.282 | -1.238 | 20.9
- CNc1ncccc1Cl + chlorine, ClCl -> CNc1ncc(Cl)cc1Cl + hydrogen chloride, Cl: chlorination of the aromatic ring | -1.199 | -1.183 | 20.0
- COC(=O)c1cc(C#N)cc(SC)c1 + methane, C -> methyl formate, COC=O + CSc1cc(C)cc(C#N)c1: exchange of groups with methane | 0.375 | 0.249 | -4.2
- COC(=O)c1cc(C#N)cc(SC)c1 + hydrogen peroxide, OO -> COC(=O)c1cc(C#N)cc(S(C)=O)c1 + water, O: oxidation of the sulfur atom with hydrogen peroxide | -2.128 | -2.066 | 34.9
- COC(=O)c1cc(C#N)cc(SC)c1 + water, O -> methanol, CO + CSc1cc(C#N)cc(C(=O)O)c1: hydrolysis of the C(=O)-O bond | 0.231 | 0.178 | -3.0
- COC(=O)c1cc(C#N)cc(SC)c1 + water, O -> COC(=O)c1cc(SC)cc(C(N)=O)c1: addition of water to the C≡N bond | -0.814 | -0.322 | 5.4
- FC(F)(F)OC12CCNCC1NC2 + chlorine, ClCl -> FC(F)(F)OC12CCNCC1NC2Cl + hydrogen chloride, Cl: chlorination of a saturated carbon | -1.262 | -1.265 | 21.4
- FC(F)(F)OC12CCNCC1NC2 + chlorine, ClCl -> FC(F)(F)OC12CCNCC1(Cl)NC2 + hydrogen chloride, Cl: chlorination of a saturated carbon | -1.460 | -1.443 | 24.4
- CCC(=O)OC(=O)CP(C)C + chlorine, ClCl -> CCC(=O)OC(=O)C(Cl)P(C)C + hydrogen chloride, Cl: chlorination of a saturated carbon | -1.063 | -1.018 | 17.2
- CCC(=O)OC(=O)CP(C)C + chlorine, ClCl -> CC(Cl)C(=O)OC(=O)CP(C)C + hydrogen chloride, Cl: chlorination of a saturated carbon | -1.159 | -1.096 | 18.5
- CCC(=O)OC(=O)CP(C)C + methane, C -> CCC(=O)OC=O + CCP(C)C: exchange of groups with methane | 0.384 | 0.254 | -4.3
- CCC(=O)OC(=O)CP(C)C + water, O -> propionic acid, CCC(=O)O + CP(C)CC(=O)O: hydrolysis of the C(=O)-O bond | -0.442 | -0.494 | 8.3
- O=COc1ncncn1 + hydrogen peroxide, OO -> O=C(O)Oc1ncncn1 + water, O: oxidation of the C(=O)-H group with hydrogen peroxide | -3.506 | -3.421 | 57.8
- O=COc1ncncn1 + water, O -> formic acid, O=CO + Oc1ncncn1: hydrolysis of the C(=O)-O bond | -0.421 | -0.444 | 7.5
- O=COc1ncncn1 + chlorine, ClCl -> O=COc1ncnc(Cl)n1 + hydrogen chloride, Cl: chlorination of the aromatic ring | -1.270 | -1.256 | 21.2
- O=COc1ncncn1 + nitric acid, O[N+](=O)[O-] -> O=COc1ncnc([N+](=O)[O-])n1 + water, O: nitration of the aromatic ring with nitric acid | -0.921 | -0.874 | 14.8